## Reaction thermochemistry, computed (gas phase, 298.15 K, from a machine-learned potential, ±0.8 kcal/mol)

reaction: type | reaction enthalpy (kcal/mol) | Gibbs energy of reaction (kcal/mol)
CN(C=O)Cc1ccc(N)cc1 + chlorine, ClCl ⇌ CN(C=O)C(Cl)c1ccc(N)cc1 + hydrogen chloride, Cl: chlorination of a saturated carbon | -29.7 | -29.0
CN(C=O)Cc1ccc([N+](=O)[O-])cc1 + hydrogen peroxide, OO ⇌ CN(Cc1ccc([N+](=O)[O-])cc1)C(=O)O + water, O: oxidation of the C(=O)-H group with hydrogen peroxide | -81.9 | -80.6
CN(C=O)Cc1ccco1 + hydrogen peroxide, OO ⇌ CN(Cc1ccco1)C(=O)O + water, O: oxidation of the C(=O)-H group with hydrogen peroxide | -82.1 | -80.9